**Calculated reaction energies (gas phase, 298.15 K, machine-learned potential, ±0.03 eV)**

reaction,type,reaction enthalpy (eV),ΔG (eV)
Sc1cnc[nH]1 + O[N+](=O)[O-] ⇌ O=[N+]([O-])c1nc[nH]c1S + O,nitration of the aromatic ring with nitric acid,-1.210,-1.142
Sc1cnc[nH]1 + ClCl ⇌ Sc1[nH]cnc1Cl + Cl,chlorination of the aromatic ring,-1.194,-1.177
c1ncc(C2CO2)[nH]1 + O[N+](=O)[O-] ⇌ O=[N+]([O-])c1ncc(C2CO2)[nH]1 + O,nitration of the aromatic ring with nitric acid,-1.137,-1.079
c1ncc(C2CO2)[nH]1 + ClCl ⇌ ClC1OC1c1cnc[nH]1 + Cl,chlorination of a saturated carbon,-1.323,-1.293
C#Cc1ccc(O)[nH]1 + [H][H] ⇌ C=Cc1ccc(O)[nH]1,hydrogenation of the C#C bond to C=C,-1.829,-1.445
C#Cc1ccc(O)[nH]1 + O[N+](=O)[O-] ⇌ C#Cc1cc([N+](=O)[O-])c(O)[nH]1 + O,nitration of the aromatic ring with nitric acid,-1.606,-1.508
C=Cc1ccc(N)[nH]1 + ClCl ⇌ C=Cc1[nH]c(N)cc1Cl + Cl,chlorination of the aromatic ring,-1.221,-1.205
C=Cc1ccc(N)[nH]1 + Cl ⇌ CC(Cl)c1ccc(N)[nH]1,addition of hydrogen chloride to the C=C bond,-0.571,-0.118
CCc1ccc(C)[nH]1 + ClCl ⇌ Cc1ccc(C(C)Cl)[nH]1 + Cl,chlorination of a saturated carbon,-1.374,-1.333
CCc1ccc(C)[nH]1 + ClCl ⇌ CCc1cc(Cl)c(C)[nH]1 + Cl,chlorination of the aromatic ring,-1.243,-1.228
CSc1ccc(F)[nH]1 + ClCl ⇌ CSc1cc(Cl)c(F)[nH]1 + Cl,chlorination of the aromatic ring,-1.093,-1.080
CSc1ccc(F)[nH]1 + O[N+](=O)[O-] ⇌ CSc1cc([N+](=O)[O-])c(F)[nH]1 + O,nitration of the aromatic ring with nitric acid,-1.188,-1.129
CSc1ccc(N)[nH]1 + ClCl ⇌ Nc1ccc(SCCl)[nH]1 + Cl,chlorination of a saturated carbon,-1.235,-1.193
CSc1ccc(N)[nH]1 + ClCl ⇌ CSc1cc(Cl)c(N)[nH]1 + Cl,chlorination of the aromatic ring,-1.133,-1.117
Cc1ccc(N)[nH]1 + O[N+](=O)[O-] ⇌ Cc1[nH]c(N)cc1[N+](=O)[O-] + O,nitration of the aromatic ring with nitric acid,-1.433,-1.370
Cc1ccc(N)[nH]1 + ClCl ⇌ Cc1[nH]c(N)cc1Cl + Cl,chlorination of the aromatic ring,-1.238,-1.231